**Conformers, calculated (gas phase, atoms numbered as in the SMILES, hydrogens last, ±0.4 kJ/mol)**

**NC(=O)/C=C/C=C/C=C/CC(=O)O**

conformer: shape | ΔE (kJ/mol)
1: H14-N1-C2-O3 4°; N1-C2-C4-C5 -178°; C4-C5-C6-C7 -179°; C6-C7-C8-C9 -179°; C8-C9-C10-C11 -129° | 0.0
2: H14-N1-C2-O3 -10°; N1-C2-C4-C5 18°; C4-C5-C6-C7 -180°; C6-C7-C8-C9 179°; C8-C9-C10-C11 129° | 5.5
3: H14-N1-C2-O3 157°; N1-C2-C4-C5 -17°; C4-C5-C6-C7 180°; C6-C7-C8-C9 -179°; C8-C9-C10-C11 14° | 11.7
4: H14-N1-C2-O3 10°; N1-C2-C4-C5 -17°; C4-C5-C6-C7 180°; C6-C7-C8-C9 -180°; C8-C9-C10-C11 6° | 12.6

**C/N=C(/CC#N)CS(C)(=O)=O**

1: N2-C3-C4-C5 127°; N2-C3-C7-S8 89°; C3-C7-S8-C9 172° | 0.0
2: N2-C3-C4-C5 126°; N2-C3-C7-S8 97°; C3-C7-S8-C9 173° | 0.7
3: N2-C3-C4-C5 119°; N2-C3-C7-S8 98°; C3-C7-S8-C9 -65° | 2.5
4: N2-C3-C4-C5 -117°; N2-C3-C7-S8 -106°; C3-C7-S8-C9 65° | 5.5